# Conformers of C[C@H]([C@H]1C[C@@H]2NCC[C@]23CCCS[C@@H]13)[C@]1(Cl)CCC[C@H](CN)C1 (computed, isolated molecules, atoms numbered as in the SMILES, hydrogens last, ±0.4 kJ/mol)

{"conformer": "1", "shape": "C1-C2-C3-C4 19°; C1-C2-C15-Cl16 66°; C19-C20-C21-N22 180°; C20-C21-N22-H53 -167°; C8 on C9 axial; C5 on C9 equatorial; C3 on C14 equatorial; C2 on C15 equatorial; Cl16 on C15 axial; C21 on C20 equatorial", "relative_energy_kj_per_mol": 0.0}
{"conformer": "2", "shape": "C1-C2-C3-C4 15°; C1-C2-C15-Cl16 65°; C19-C20-C21-N22 -66°; C20-C21-N22-H53 -79°", "relative_energy_kj_per_mol": 3.1}
{"conformer": "3", "shape": "C1-C2-C3-C4 22°; C1-C2-C15-Cl16 -65°; C19-C20-C21-N22 64°; C20-C21-N22-H53 69°; C8 on C9 axial; C5 on C9 equatorial; C3 on C14 equatorial; C2 on C15 equatorial; Cl16 on C15 axial; C21 on C20 equatorial", "relative_energy_kj_per_mol": 10.0}
{"conformer": "4", "shape": "C1-C2-C3-C4 -74°; C1-C2-C15-Cl16 -70°; C19-C20-C21-N22 63°; C20-C21-N22-H53 -61°; C8 on C9 axial; C5 on C9 equatorial; C3 on C14 equatorial; C2 on C15 equatorial; Cl16 on C15 axial; C21 on C20 equatorial", "relative_energy_kj_per_mol": 12.6}
{"conformer": "5", "shape": "C1-C2-C3-C4 -76°; C1-C2-C15-Cl16 -69°; C19-C20-C21-N22 177°; C20-C21-N22-H53 178°; C8 on C9 axial; C5 on C9 equatorial; C3 on C14 equatorial; C2 on C15 equatorial; Cl16 on C15 axial; C21 on C20 equatorial", "relative_energy_kj_per_mol": 13.2}